Computed reaction enthalpies from bond strengths (isolated molecules, 298.15 K, bond dissociation enthalpies in kcal/mol, from a machine-learned potential, ±0.6 kcal/mol):

CC(C)(C)c1cc2ccc(S(C)(=O)=O)cc2o1 + hydrogen chloride, Cl → CC(C)(Cl)c1cc2ccc(S(C)(=O)=O)cc2o1 + methane, C
Broken: C-C in CC(C)(C)c1cc2ccc(S(C)(=O)=O)cc2o1 72.9, Cl-H in hydrogen chloride, Cl 103.0
Formed: C-Cl in CC(C)(Cl)c1cc2ccc(S(C)(=O)=O)cc2o1 67.1, C-H in methane, C 104.7
ΔH = 175.9 - 171.8 = 4.1 kcal/mol

N#Cc1cccc2cc(CN)[nH]c12 + hydrogen fluoride, F → NF + Cc1cc2cccc(C#N)c2[nH]1
Broken: N-C in N#Cc1cccc2cc(CN)[nH]c12 72.1, F-H in hydrogen fluoride, F 136.3
Formed: N-F in NF 69.7, C-H in Cc1cc2cccc(C#N)c2[nH]1 87.5
ΔH = 208.4 - 157.2 = 51.2 kcal/mol

COCCC(N)SC + hydrogen fluoride, F → NF + COCCCSC
Broken: N-C in COCCC(N)SC 80.9, F-H in hydrogen fluoride, F 136.3
Formed: N-F in NF 69.7, C-H in COCCCSC 93.2
ΔH = 217.2 - 162.9 = 54.3 kcal/mol

C=C(C=Cc1cccs1)OC(F)(F)F + chlorine, ClCl → C=C(Cl)OC(F)(F)F + ClC=Cc1cccs1
Broken: C-C in C=C(C=Cc1cccs1)OC(F)(F)F 118.9, Cl-Cl in chlorine, ClCl 57.8
Formed: C-Cl in C=C(Cl)OC(F)(F)F 92.0, C-Cl in ClC=Cc1cccs1 95.5
ΔH = 176.7 - 187.5 = -10.8 kcal/mol

CC(=O)NCC(=O)O + hydrogen peroxide, OO → O=C(O)CO + CC(=O)NO
Broken: C-N in CC(=O)NCC(=O)O 91.9, O-O in hydrogen peroxide, OO 50.1
Formed: C-O in O=C(O)CO 90.6, N-O in CC(=O)NO 70.3
ΔH = 142.0 - 160.9 = -18.9 kcal/mol

CSc1cncc(CO)c1 + bromine, BrBr → OCBr + CSc1cncc(Br)c1
Broken: C-C in CSc1cncc(CO)c1 99.6, Br-Br in bromine, BrBr 46.0
Formed: C-Br in OCBr 68.7, C-Br in CSc1cncc(Br)c1 81.5
ΔH = 145.6 - 150.2 = -4.6 kcal/mol